Calculated enthalpies of isomers (isolated molecules, 298.15 K)

C13H17NO2 (±0.3 kcal/mol):

isomer: enthalpy above the lowest of these (kcal/mol)
O=[N+]([O-])[C@@H]1CCC[C@H](Cc2ccccc2)C1: 0.0
O=[N+]([O-])[C@@H]1CCC[C@@H](Cc2ccccc2)C1: 1.5

C11H14O3Si (±0.2 kcal/mol):

COc1ccc(C(=O)/C=C/[C@@H](O)[SiH3])cc1: 0.0
COc1ccc(C(=O)/C=C\[C@@H](O)[SiH3])cc1: 0.2

C6H7F5O2 (±0.6 kcal/mol):

O=C(C[C@@H](O)C(F)F)CC(F)(F)F: 0.0
O=CC[C@@H](CC(F)F)OC(F)(F)F: 4.2
O=CC[C@@H](COC(F)(F)F)C(F)F: 4.9

C13H17NO2 (±0.3 kcal/mol):

C=CO[C@@H](/C=C/c1ccc(N)cc1)COC: 0.0
C=CO[C@@H](/C=C\c1ccc(N)cc1)COC: 2.5